# Electron affinities of radicals (calculated, isolated molecules, 298.15 K, ±0.6 kcal/mol)

radical	anion	electron affinity (kcal/mol)
C=CCc1cccc(C[CH]C#N)c1	C=CCc1cccc(C[CH-]C#N)c1	37.0